Calculated heats of reaction (gas phase, 298.15 K, from a machine-learned potential, ±0.7 kcal/mol)

reaction: type, reaction enthalpy (kcal/mol), ΔG (kcal/mol)
- NC(=O)c1ncc(O)cn1 + O -> N + O=C(O)c1ncc(O)cn1: hydrolysis of the C(=O)-N bond, 3.7, 4.2
- NC(=O)c1ncc(O)cn1 + O[N+](=O)[O-] -> NC(=O)c1ncc(O)c([N+](=O)[O-])n1 + O: nitration of the aromatic ring with nitric acid, -30.0, -28.0
- NC(=O)c1ncc(O)cn1 + C -> Cc1ncc(O)cn1 + NC=O: exchange of groups with methane, 5.3, 2.3
- NC(=O)c1ncc(O)cn1 + ClCl -> NC(=O)c1ncc(O)c(Cl)n1 + Cl: chlorination of the aromatic ring, -32.4, -31.6